## Computed isomers (gas phase, 298.15 K)

### C16H14N6O2 (±0.015 eV)

isomer	enthalpy above the lowest of these (eV)
O=C(Nc1ccc2c(c1)OCC2)c1nn[nH]c1/N=C/n1cccc1	0.000
O=C(Nc1ccc2c(c1)OCC2)c1nn[nH]c1/N=C\n1cccc1	0.324

### C11H9F3O3 (±0.03 eV)

isomer	enthalpy above the lowest of these (eV)
CC(=O)OC(=O)Cc1ccc(C(F)(F)F)cc1	0.000
O=C(O)CC(=O)Cc1ccc(C(F)(F)F)cc1	0.013
O=C(Cc1ccccc1)OC(=O)CC(F)(F)F	0.112
O=C(O)/C=C/[C@@H](O)c1ccc(C(F)(F)F)cc1	0.617
O=C(/C=C(\O)OC(F)(F)F)Cc1ccccc1	0.673
O=C(/C=C(\O)c1ccccc1)COC(F)(F)F	0.730
O=C(O)/C=C/OCc1ccc(C(F)(F)F)cc1	0.835
O=C(/C=C/[C@@H](O)c1ccccc1)OC(F)(F)F	0.949
O=C(CO)C(=O)Cc1ccc(C(F)(F)F)cc1	1.047
O=C(COC(F)(F)F)C(=O)Cc1ccccc1	1.169
O=C(/C=C/Oc1ccccc1)OCC(F)(F)F	1.263
O=C(/C=C/C(F)(F)F)OCOc1ccccc1	1.335

### C7H10F2O2 (±0.009 eV)

isomer	enthalpy above the lowest of these (eV)
O=C[C@@H](/C=C/CCO)C(F)F	0.000
O=C[C@@H](/C=C\CCO)C(F)F	0.022

### C8H15NO3 (±0.02 eV)

isomer	enthalpy above the lowest of these (eV)
CC(=O)[C@@H](N)C(=O)OCC(C)C	0.000
CC(=O)COC(=O)[C@@H](N)C(C)C	0.015
CC(C)(C)COC(=O)[C@@H](N)C=O	0.194

### C8H8BClO2 (±0.01 eV)

isomer	enthalpy above the lowest of these (eV)
OB(O)/C=C/c1ccc(Cl)cc1	0.000
OB(O)/C=C\c1ccc(Cl)cc1	0.109

### C15H19N4OPS (±0.014 eV)

isomer	enthalpy above the lowest of these (eV)
C[C@@H](c1c(/C=N/O)cccc1P(C)C)n1nnc2c1SCC2	0.000
C[C@@H](c1c(/C=N\O)cccc1P(C)C)n1nnc2c1SCC2	0.082

### C15H22N4O2S (±0.04 eV)

isomer	enthalpy above the lowest of these (eV)
C=CNNc1ccc(NC)nc1C(=O)O[C@@H]1CCCSCC1	0.000
CCc1cnc2c(n1)[C@@H](C/C=N/O)C[C@@H]2[C@@H](N)OC1CSC1	0.904
C=C[C@@H]1SC[C@@H](C(C)=O)CC[C@@H]1Oc1cc(N(C)C)nnn1	1.343

### C7H10O4 (±0.009 eV)

isomer	enthalpy above the lowest of these (eV)
CC(=O)[C@@H](O)/C=C/CC(=O)O	0.000
CC(=O)[C@@H](O)/C=C\CC(=O)O	0.087